Relaxed molecules, calculated positions (Å). Atoms in the order of the SMILES, hydrogens last

# C=C/C=C(/C(C)=O)C(=O)CC(C)=O

atom x y z
C1 0.23 -2.00 -3.58
C2 0.19 -0.95 -2.75
C3 -0.45 -1.06 -1.46
C4 -0.57 -0.11 -0.51
C5 -1.22 -0.43 0.79
C6 -1.71 -1.84 1.05
O7 -1.36 0.43 1.64
C8 -0.05 1.28 -0.73
O9 -0.10 1.79 -1.83
C10 0.53 2.06 0.43
C11 1.33 1.24 1.42
C12 1.39 1.76 2.82
O13 1.88 0.22 1.07
H14 0.71 -1.94 -4.55
H15 -0.22 -2.95 -3.31
H16 0.63 -0.01 -3.04
H17 -0.84 -2.05 -1.23
H18 -2.44 -2.14 0.30
H19 -0.88 -2.54 1.02
H20 -2.16 -1.86 2.04
H21 -0.27 2.59 0.94
H22 1.20 2.81 -0.01
H23 0.40 1.68 3.26
H24 2.11 1.19 3.40
H25 1.66 2.82 2.82

Bonds of each atom but hydrogen, with their lengths:
C1: C2 1.34, H14 1.08, H15 1.09
C2: C1 1.34, C3 1.44, H16 1.08
C3: C2 1.44, C4 1.35, H17 1.09
C4: C3 1.35, C5 1.49, C8 1.50
C5: C4 1.49, C6 1.52, O7 1.22
C6: C5 1.52, H18 1.09, H19 1.09, H20 1.09
O7: C5 1.22
C8: C4 1.50, O9 1.21, C10 1.51
O9: C8 1.21
C10: C8 1.51, C11 1.51, H21 1.09, H22 1.10
C11: C10 1.51, C12 1.49, O13 1.21
C12: C11 1.49, H23 1.09, H24 1.09, H25 1.09
O13: C11 1.21

Double bonds: C1=C2, C3=C4, C5=O7, C8=O9, C11=O13

# CC[C@H]1C=CCC[C@H]1c1ccc(F)cc1

atom x y z
C1 0.43 0.60 3.14
C2 0.39 0.64 1.61
C3 -0.73 -0.22 1.01
C4 -2.09 0.21 1.50
C5 -2.99 0.83 0.73
C6 -2.74 1.20 -0.70
C7 -1.28 1.05 -1.09
C8 -0.72 -0.25 -0.53
C9 0.63 -0.64 -1.08
C10 1.03 -1.98 -1.01
C11 2.28 -2.39 -1.47
C12 3.13 -1.44 -1.99
F13 4.34 -1.83 -2.44
C14 2.78 -0.11 -2.08
C15 1.53 0.28 -1.62
H16 0.53 -0.43 3.49
H17 1.27 1.17 3.52
H18 -0.48 1.01 3.57
H19 1.35 0.30 1.22
H20 0.26 1.68 1.29
H21 -0.56 -1.25 1.37
H22 -2.34 -0.01 2.53
H23 -3.95 1.09 1.15
H24 -3.09 2.22 -0.89
H25 -3.36 0.55 -1.34
H26 -0.72 1.90 -0.69
H27 -1.16 1.08 -2.17
H28 -1.42 -1.05 -0.82
H29 0.35 -2.72 -0.61
H30 2.59 -3.43 -1.43
H31 3.48 0.60 -2.50
H32 1.25 1.33 -1.68

Bonds of each atom but hydrogen, with their lengths:
C1: C2 1.53, H16 1.09, H17 1.08, H18 1.09
C2: C1 1.53, C3 1.53, H19 1.09, H20 1.10
C3: C2 1.53, C4 1.51, C8 1.54, H21 1.10
C4: C3 1.51, C5 1.34, H22 1.08
C5: C4 1.34, C6 1.50, H23 1.08
C6: C5 1.50, C7 1.52, H24 1.09, H25 1.10
C7: C6 1.52, C8 1.52, H26 1.09, H27 1.09
C8: C3 1.54, C7 1.52, C9 1.51, H28 1.10
C9: C8 1.51, C10 1.40, C15 1.40
C10: C9 1.40, C11 1.39, H29 1.08
C11: C10 1.39, C12 1.38, H30 1.09
C12: C11 1.38, F13 1.35, C14 1.38
F13: C12 1.35
C14: C12 1.38, C15 1.39, H31 1.08
C15: C9 1.40, C14 1.39, H32 1.09

Double bond: C4=C5
Aromatic bonds: C9:C10, C9:C15, C10:C11, C11:C12, C12:C14, C14:C15

# C=CO[C@H](/C=C/O)B(O)O

atom x y z
C1 -0.05 -0.48 2.69
C2 -0.34 -1.42 1.79
O3 -0.43 -1.28 0.44
C4 -0.18 0.05 -0.07
C5 -0.60 0.06 -1.50
C6 -1.57 0.86 -1.94
O7 -2.00 0.97 -3.23
B8 1.37 0.39 0.05
O9 1.75 1.69 0.12
O10 2.31 -0.59 0.00
H11 0.16 0.55 2.45
H12 -0.01 -0.77 3.73
H13 -0.54 -2.44 2.08
H14 -0.79 0.77 0.49
H15 -0.08 -0.60 -2.19
H16 -2.12 1.52 -1.29
H17 -1.48 0.38 -3.78
H18 2.70 1.79 0.13
H19 1.91 -1.46 0.02

Bonds of each atom but hydrogen, with their lengths:
C1: C2 1.33, H11 1.08, H12 1.08
C2: C1 1.33, O3 1.36, H13 1.08
O3: C2 1.36, C4 1.45
C4: O3 1.45, C5 1.49, B8 1.59, H14 1.10
C5: C4 1.49, C6 1.33, H15 1.09
C6: C5 1.33, O7 1.36, H16 1.08
O7: C6 1.36, H17 0.96
B8: C4 1.59, O9 1.36, O10 1.36
O9: B8 1.36, H18 0.96
O10: B8 1.36, H19 0.96

Double bonds: C1=C2, C5=C6

# O=C(CCO)/N=C\Cl

atom x y z
O1 -1.63 -0.26 0.45
C2 -0.68 0.44 0.20
C3 0.42 0.07 -0.76
C4 0.16 -1.27 -1.42
O5 0.16 -2.33 -0.48
N6 -0.57 1.73 0.75
C7 -0.02 1.94 1.85
Cl8 0.70 0.72 2.86
H9 0.50 0.87 -1.50
H10 1.35 0.06 -0.20
H11 -0.78 -1.24 -1.98
H12 0.97 -1.48 -2.12
H13 -0.62 -2.19 0.07
H14 0.05 2.93 2.28

Bonds of each atom but hydrogen, with their lengths:
O1: C2 1.21
C2: O1 1.21, C3 1.51, N6 1.41
C3: C2 1.51, C4 1.52, H9 1.09, H10 1.09
C4: C3 1.52, O5 1.42, H11 1.09, H12 1.09
O5: C4 1.42, H13 0.96
N6: C2 1.41, C7 1.25
C7: N6 1.25, Cl8 1.74, H14 1.08
Cl8: C7 1.74

Double bonds: O1=C2, N6=C7

# CC(=O)[SiH2]COC(F)(F)F

atom x y z
C1 0.74 -2.69 0.11
C2 0.98 -1.42 -0.66
O3 0.81 -1.36 -1.86
Si4 1.51 0.22 0.18
C5 0.12 1.43 -0.19
O6 -1.06 0.89 0.44
C7 -2.17 1.61 0.28
F8 -2.50 1.76 -1.01
F9 -3.16 0.99 0.89
F10 -2.06 2.84 0.79
H11 1.64 -2.96 0.66
H12 0.45 -3.49 -0.56
H13 -0.04 -2.51 0.85
H14 1.71 0.09 1.63
H15 2.75 0.69 -0.48
H16 -0.04 1.50 -1.27
H17 0.33 2.43 0.20

Bonds of each atom but hydrogen, with their lengths:
C1: C2 1.50, H11 1.09, H12 1.08, H13 1.09
C2: C1 1.50, O3 1.21, Si4 1.92
O3: C2 1.21
Si4: C2 1.92, C5 1.88, H14 1.47, H15 1.48
C5: Si4 1.88, O6 1.44, H16 1.09, H17 1.09
O6: C5 1.44, C7 1.33
C7: O6 1.33, F8 1.34, F9 1.32, F10 1.34
F8: C7 1.34
F9: C7 1.32
F10: C7 1.34

Double bond: C2=O3

# C#C[C@H](CC(C)C)OC(C)=O

atom x y z
C1 2.11 1.85 -1.69
C2 1.13 1.35 -1.20
C3 -0.03 0.73 -0.58
C4 0.28 -0.63 0.03
C5 1.34 -0.60 1.13
C6 1.62 -2.02 1.61
C7 0.92 0.28 2.30
O8 -1.03 0.57 -1.61
C9 -2.31 0.61 -1.18
C10 -3.25 0.43 -2.33
O11 -2.63 0.76 -0.03
H12 2.97 2.29 -2.13
H13 -0.44 1.39 0.18
H14 -0.65 -1.03 0.44
H15 0.60 -1.29 -0.78
H16 2.26 -0.20 0.70
H17 2.40 -2.03 2.37
H18 0.72 -2.46 2.04
H19 1.95 -2.66 0.78
H20 -0.03 -0.06 2.71
H21 1.67 0.24 3.10
H22 0.81 1.32 2.01
H23 -4.27 0.47 -1.97
H24 -3.06 -0.52 -2.82
H25 -3.09 1.22 -3.06

Bonds of each atom but hydrogen, with their lengths:
C1: C2 1.20, H12 1.06
C2: C1 1.20, C3 1.45
C3: C2 1.45, C4 1.52, O8 1.44, H13 1.09
C4: C3 1.52, C5 1.53, H14 1.09, H15 1.09
C5: C4 1.53, C6 1.52, C7 1.52, H16 1.09
C6: C5 1.52, H17 1.09, H18 1.09, H19 1.10
C7: C5 1.52, H20 1.09, H21 1.10, H22 1.09
O8: C3 1.44, C9 1.35
C9: O8 1.35, C10 1.50, O11 1.20
C10: C9 1.50, H23 1.08, H24 1.09, H25 1.09
O11: C9 1.20

Double bond: C9=O11
Triple bond: C1#C2